# Acidities, calculated (isolated molecules, 298.15 K, machine-learned potential, ±0.02 eV)

## CC(=N)OC[N+](=O)[O-]

ion formed	atom	deprotonation enthalpy (eV)
CC(=N)O[CH-][N+](=O)[O-]	C	15.263

## CC(C)CN=CCCO

ion formed	atom	deprotonation enthalpy (eV)
CC(C)CN=CCC[O-]	O	16.192

## NS(=O)(=O)CC1CCC1

ion formed	atom	deprotonation enthalpy (eV)
[NH-]S(=O)(=O)CC1CCC1	N	14.975
NS(=O)(=O)[CH-]C1CCC1	C	16.014

## COCCS(N)(=O)=O

ion formed	atom	deprotonation enthalpy (eV)
COCCS([NH-])(=O)=O	N	14.983
COC[CH-]S(N)(=O)=O	C	15.730